## Computed geometry (gas phase, Å, at the energy minimum)

### C1CC[C@@H]2OCCC[C@H]2NC1, C9H17NO

28
C1CC[C@@H]2OCCC[C@H]2NC1
H 1.137 -2.708 0.904
H 2.934 0.440 -0.075
C -2.526 0.278 -0.574
C -0.597 1.745 -1.487
H -0.386 -1.369 -0.310
H -1.475 0.097 -2.463
C 2.149 -0.297 0.106
H -0.387 2.366 -2.358
H -2.960 -0.681 -0.864
H -0.799 2.428 -0.649
H 2.179 -1.011 -0.723
H -1.496 1.039 1.168
H 0.774 1.183 0.845
C 0.789 0.391 0.076
H -3.365 0.915 -0.290
C -0.321 -0.591 0.465
H -2.221 -0.534 1.384
H -2.540 1.483 -2.356
H 3.299 -1.607 1.386
C -1.669 0.081 0.673
C 2.377 -1.026 1.421
N 0.590 0.923 -1.263
O -0.011 -1.201 1.714
C -1.818 0.887 -1.794
H 1.272 -2.432 2.650
H 1.414 1.451 -1.515
C 1.196 -1.938 1.684
H 2.460 -0.313 2.244

Rotational constants (GHz): 2.029, 0.855, 0.648

### NC[C@@H](OC(=O)O)[C@@H]1CCC[C@@H](S)C1, C9H17NO3S

31
NC[C@@H](OC(=O)O)[C@@H]1CCC[C@@H](S)C1
C 1.655 -0.309 0.538
H -0.762 -1.354 -1.535
H -1.855 2.120 2.100
S -1.209 -3.587 -1.100
H -1.612 -1.445 0.809
C 1.178 -2.165 -1.100
H 2.159 0.645 0.683
H 0.055 0.091 1.906
C -1.968 1.180 0.295
H -0.315 0.844 -1.016
O 0.962 4.164 0.083
H 2.085 -1.009 1.260
H 1.323 -2.520 -2.120
C -0.543 -1.506 0.606
H 1.576 -0.112 -1.614
H -2.269 2.057 -0.278
H 2.975 -0.979 -1.028
C 0.162 -0.165 0.849
C -0.312 -2.035 -0.807
H -0.567 -4.299 -0.165
N -2.382 1.367 1.676
C -0.477 0.966 0.054
C 1.905 -0.842 -0.870
H 1.018 4.825 -0.614
H -2.203 0.537 2.225
H -0.133 -2.237 1.310
H -2.517 0.337 -0.125
H 1.592 -2.928 -0.433
C 0.326 3.117 -0.459
O 0.222 2.171 0.465
O -0.069 3.069 -1.594

Rotational constants (GHz): 0.997, 0.342, 0.300

### NC[C@@H](OC(=O)O)[C@@H]1CCC[C@H](S)C1, C9H17NO3S

31
NC[C@@H](OC(=O)O)[C@@H]1CCC[C@H](S)C1
H -2.678 -1.321 2.875
C 0.142 1.788 1.893
C -1.332 -0.326 0.504
O 1.578 -3.672 -0.649
H -0.388 -0.788 -1.949
C 1.482 0.240 -2.130
H -0.619 1.297 -0.708
C -2.005 0.533 1.567
H -0.927 -1.222 0.985
H 0.873 2.118 2.631
C -0.990 1.034 2.585
H 1.598 1.514 0.336
H -0.262 2.689 1.422
H 0.332 1.067 -3.602
C 0.820 0.930 0.830
H -0.581 0.171 3.121
H 1.307 0.073 1.303
H -1.485 1.664 3.323
S -3.403 -0.325 2.350
O 1.000 -1.592 -0.656
H -2.072 -0.659 -0.225
H 2.277 0.594 -1.476
H 1.912 -0.516 -2.793
O 0.572 -2.850 -2.489
H -2.478 1.393 1.084
C 1.004 -2.704 -1.376
C -0.197 0.428 -0.193
H 1.561 -4.459 -1.203
C 0.407 -0.433 -1.291
N 0.909 1.384 -2.833
H 1.641 1.949 -3.237

Rotational constants (GHz): 0.784, 0.348, 0.287

### NC[C@@H](OC(=O)O)[C@H]1CCC[C@@H](S)C1, C9H17NO3S

31
NC[C@@H](OC(=O)O)[C@H]1CCC[C@@H](S)C1
O -1.104 -3.539 0.908
H 0.757 -0.059 -2.064
H -0.225 -1.864 -0.457
C -1.231 0.622 -0.230
H -0.894 1.910 -2.648
C 0.286 -1.290 0.316
H 0.618 0.735 0.869
H -1.650 0.053 -1.066
C 1.679 -1.857 0.512
H -1.834 0.396 0.650
C 1.079 0.544 -1.208
N 2.431 -1.063 1.478
H -0.548 3.509 -1.999
H 2.198 -1.828 -0.446
H -2.127 -3.491 2.951
O -0.448 -1.471 1.559
C 0.220 0.196 0.005
H 1.976 -1.105 2.381
C -1.327 2.104 -0.560
H 2.121 0.299 -1.006
C 0.964 2.024 -1.560
H 1.390 2.617 -0.746
O -1.682 -2.640 2.891
C -0.484 2.442 -1.783
C -1.071 -2.633 1.698
H -3.569 2.199 0.242
S -3.036 2.619 -0.912
H 1.568 -2.912 0.785
H 1.555 2.241 -2.451
H 3.356 -1.450 1.601
H -0.968 2.692 0.288

Rotational constants (GHz): 0.823, 0.356, 0.271

### NC[C@@H](OC(=O)O)[C@H]1CCC[C@H](S)C1, C9H17NO3S

31
NC[C@@H](OC(=O)O)[C@H]1CCC[C@H](S)C1
H 0.959 0.363 1.860
H -1.902 -2.680 1.958
H 1.084 2.333 0.512
C -0.037 -2.120 1.365
C -2.579 0.104 0.777
H 1.251 1.106 -3.038
C -0.390 -0.795 0.719
H 0.342 -1.926 2.376
H -0.611 1.948 0.735
H 1.069 -0.988 -1.723
C 0.306 1.609 0.252
H 2.201 1.852 -1.762
O -3.526 0.489 1.643
H 2.752 -0.552 -1.921
C 1.821 -0.246 -1.443
H -0.706 0.966 -1.530
H -0.730 -0.968 -0.300
C 2.000 -0.220 0.072
H 0.767 -2.579 0.792
C 0.134 1.607 -1.265
O -2.699 0.132 -0.419
C 1.403 1.130 -1.958
N -1.189 -3.011 1.322
H -4.266 0.783 1.102
C 0.730 0.240 0.797
H 2.795 0.489 0.317
H -0.929 -3.938 1.629
O -1.523 -0.293 1.474
H -0.544 3.049 -3.036
H 2.332 -1.191 0.439
S -0.316 3.306 -1.743

Rotational constants (GHz): 0.771, 0.473, 0.332

### CO[C@@H]1C[C@@]2(B(O)O)C[C@H]2[C@@](N(C(C)=O)C(C)=O)(S(N)(=O)=O)C1, C12H21BN2O7S

44
CO[C@@H]1C[C@@]2(B(O)O)C[C@H]2[C@@](N(C(C)=O)C(C)=O)(S(N)(=O)=O)C1
H 3.580 -1.166 2.047
O -1.450 2.249 1.767
O 2.149 -0.763 -4.022
C -0.552 -1.709 -1.776
H -0.029 -2.518 -1.262
H -4.303 -1.524 -0.889
S -1.294 1.988 0.369
H -0.961 -2.121 -2.700
C 0.530 0.543 -1.107
C -0.202 0.506 0.223
C 0.947 1.614 3.577
N -0.572 3.274 -0.303
H -1.985 -0.381 1.068
C 0.429 -0.594 -2.101
H 1.498 1.022 -1.014
C -3.773 -2.151 -0.168
C 1.120 1.671 2.092
O 1.484 2.663 1.512
H 2.397 -1.902 -1.109
H -2.340 -0.548 -1.395
O -2.425 1.701 -0.451
H -0.625 -1.486 0.913
C 1.679 -0.573 1.389
H 0.309 3.506 0.139
B 1.794 -1.066 -2.740
H 0.373 1.383 -3.146
H -1.229 0.861 -2.456
H -0.513 3.189 -1.308
H -3.777 -1.646 0.802
C -1.701 -1.276 -0.887
H -4.288 -3.102 -0.070
O -2.464 -2.437 -0.614
C -1.168 -0.688 0.416
O 2.683 -1.793 -2.023
H 1.720 2.203 4.063
H 3.167 0.461 2.618
H -0.023 2.074 3.769
H 1.457 -0.289 -4.481
H 0.923 0.601 3.960
N 0.780 0.477 1.348
H 2.420 -0.961 3.357
C -0.155 0.752 -2.441
C 2.780 -0.536 2.422
O 1.607 -1.510 0.612

Rotational constants (GHz): 0.295, 0.237, 0.195